Bonds broken and formed, computed (isolated molecules, 298.15 K, bond dissociation enthalpies in kJ/mol, from a machine-learned potential, ±2 kJ/mol):

OCC1CCC(c2ccccc2)C1 + N → NO + CC1CCC(c2ccccc2)C1
Broken: O-C in OCC1CCC(c2ccccc2)C1 395.1, N-H in N 448.6
Formed: O-N in NO 265.9, C-H in CC1CCC(c2ccccc2)C1 424.2
ΔH = 843.7 - 690.1 = 153.6 kJ/mol

C#CCN=CCC(=O)O + O → O=C(O)CO + C#CCN=C
Broken: C-C in C#CCN=CCC(=O)O 363.0, O-H in O 496.4
Formed: C-O in O=C(O)CO 379.1, C-H in C#CCN=C 408.4
ΔH = 859.4 - 787.5 = 71.9 kJ/mol

CC(F)CN + O → NCC(F)CO + [H][H]
Broken: C-H in CC(F)CN 430.9, O-H in O 496.4
Formed: C-O in NCC(F)CO 400.6, H-H in [H][H] 435.4
ΔH = 927.3 - 836.0 = 91.3 kJ/mol